# Calculated enthalpies of isomers (gas phase, 298.15 K)

## C14H17FN6O2S (±0.3 kcal/mol)

isomer,enthalpy above the lowest of these (kcal/mol)
C#C[C@]1(C(=O)N[C@](C(N)=O)(c2ncncn2)N(C)C)C[C@H](F)CS1,0.0
C#C[C@]1(C(=O)N[C@@](C(N)=O)(c2ncncn2)N(C)C)C[C@H](F)CS1,1.0
C#C[C@]1(C(=O)N[C@](C(N)=O)(c2ncncn2)N(C)C)C[C@@H](F)CS1,3.1
C#C[C@]1(C(=O)N[C@@](C(N)=O)(c2ncncn2)N(C)C)C[C@@H](F)CS1,3.2

## C9H19N (±0.5 kcal/mol)

isomer,enthalpy above the lowest of these (kcal/mol)
CC(C)[C@H]1CCC[C@@H](N)C1,0.0
CC(C)[C@H]1CCCC[C@@H]1N,0.7
CC(C)(C)[C@H]1CCCCN1,4.9
CC1CCN(C(C)C)CC1,9.1
CC(C)(C)N1CCCCC1,10.9
CC[C@H]1CCN(C(C)C)C1,12.9
CN(C)[C@@H]1CC[C@@H](C)CC1,13.0
CC[C@H]1CC[C@@H](N(C)C)C1,17.2
CC(C)(C)C/C=C/CCN,17.4
CC(C)(C)[C@@H]1C[C@H](CN)C1,21.9
CC(C)[C@H]1N[C@@H]1C(C)(C)C,23.1
C[C@H](CCN(C)C)C1CC1,38.2

## C12H13NO2 (±0.7 kcal/mol)

isomer,enthalpy above the lowest of these (kcal/mol)
N#Cc1ccc(/C=C/[C@H](O)CCO)cc1,0.0
C=C[C@H](N/C=C\C=O)Oc1ccccc1,15.1
COc1ccc(/C=C/OCCC#N)cc1,17.6
C=CO[C@H](/C=C/C(C)=O)c1ccncc1,20.4

## C6H7F3O (±0.5 kcal/mol)

isomer,enthalpy above the lowest of these (kcal/mol)
CC(=O)/C=C/CC(F)(F)F,0.0
O[C@H]1CCC=C1C(F)(F)F,2.7
O=C1[C@H](F)CC[C@H]1C(F)F,4.0
C=C/C=C(\O)CC(F)(F)F,10.8
C=CC/C(O)=C/C(F)(F)F,14.3
C=C[C@H](O)/C=C/C(F)(F)F,21.1
O/C=C(\C1CC1)C(F)(F)F,22.1
FC(F)(F)O/C=C/C1CC1,27.7
C=COCC(=C)C(F)(F)F,28.1
CC#CCCOC(F)(F)F,28.1
C=CO[C@H](C=C)C(F)(F)F,29.3
COCC1=C[C@H]1C(F)(F)F,58.9

## C7H13Cl (±0.18 kcal/mol)

isomer,enthalpy above the lowest of these (kcal/mol)
C[C@H]1CCCC[C@@H]1Cl,0.0
C[C@H]1CCCC[C@H]1Cl,0.4

## C14H16O2 (±0.3 kcal/mol)

isomer,enthalpy above the lowest of these (kcal/mol)
C=CC/C=C/C(=O)OCc1ccc(C)cc1,0.0
C=CC/C=C\C(=O)OCc1ccc(C)cc1,1.6